Distorted molecules, computed positions (Å) and forces (kJ/mol/Å, ±0.9). Atoms in the order of the SMILES, hydrogens last

CC1=CC(=O)C=CC1=O

Energy above the relaxed shape: 111.1 kJ/mol

atom x y z Fx Fy Fz
C1 -1.815 1.377 -0.368 95.2 -212.2 -291.4
C2 -0.618 0.505 -0.107 203.7 -129.5 268.0
C3 0.184 0.533 1.049 -517.1 413.9 -208.2
C4 1.294 -0.216 1.233 396.7 -260.9 260.9
O5 2.017 -0.104 2.236 -17.2 77.3 43.0
C6 1.686 -1.277 0.369 -233.5 -33.4 -536.5
C7 0.978 -1.358 -0.858 183.9 -205.0 279.7
C8 -0.243 -0.625 -1.038 -101.2 272.6 -77.0
O9 -0.929 -0.697 -2.042 -25.7 -97.0 -69.6
H10 -2.688 0.699 -0.466 31.1 72.6 7.1
H11 -1.898 2.100 0.352 -44.9 152.5 184.0
H12 -1.643 1.886 -1.360 -39.3 -57.4 86.9
H13 -0.024 1.332 1.790 28.3 -69.9 -34.9
H14 2.519 -1.926 0.468 58.6 -5.7 74.4
H15 1.200 -2.200 -1.538 -18.4 81.9 13.5

COC(=O)C/C=C\CN[N+](=O)[O-]

Energy above the relaxed shape: 42.3 kJ/mol

atom x y z Fx Fy Fz
C1 1.773 -3.043 -0.788 -1.7 110.4 67.9
O2 0.636 -2.704 0.014 -99.1 152.4 -9.5
C3 0.045 -1.476 -0.309 -104.8 -333.4 289.2
O4 0.415 -0.789 -1.173 115.5 183.2 -231.6
C5 -1.170 -1.186 0.608 186.7 16.8 -15.3
C6 -0.783 -0.073 1.555 -28.1 23.3 -23.8
C7 -0.878 1.241 1.290 -16.1 -124.7 -124.7
C8 -1.308 1.819 -0.047 22.6 -149.3 26.2
N9 -0.213 2.065 -0.972 57.5 110.1 27.8
N10 0.729 3.009 -0.499 79.8 -247.4 -308.8
O11 0.340 3.790 0.268 -115.2 287.9 294.2
O12 1.837 2.976 -1.024 -18.0 -27.3 12.5
H13 2.106 -3.976 -0.390 24.2 -51.0 -4.9
H14 1.478 -3.080 -1.812 -2.9 -24.9 -69.6
H15 2.534 -2.266 -0.661 -2.1 -25.8 -10.2
H16 -1.963 -0.899 -0.040 -68.9 14.9 -43.1
H17 -1.399 -2.088 1.136 -27.3 -36.6 28.2
H18 -0.372 -0.396 2.497 0.4 3.8 20.3
H19 -0.558 1.932 2.006 41.4 86.0 98.2
H20 -1.831 2.728 0.144 -46.1 50.6 -30.5
H21 -1.916 1.076 -0.592 -6.1 57.0 27.3
H22 0.326 1.274 -1.252 8.3 -75.7 -19.8

C=C[C@H](S/C=C\OC(F)(F)F)c1ccccc1

Energy above the relaxed shape: 40.0 kJ/mol

atom x y z Fx Fy Fz
C1 -0.672 2.788 1.260 -21.0 95.1 7.5
C2 -0.680 1.474 1.313 -48.1 -76.2 8.1
C3 0.232 0.600 0.538 169.9 82.7 -11.6
S4 -0.623 -0.387 -0.707 11.0 -94.7 13.0
C5 -1.295 0.859 -1.672 5.6 147.7 101.0
C6 -1.802 0.708 -2.869 -76.5 -154.4 -221.7
O7 -1.801 -0.630 -3.463 8.8 163.0 56.6
C8 -2.019 -0.631 -4.805 15.7 20.9 139.1
F9 -1.981 -1.869 -5.199 -11.8 -69.4 -41.8
F10 -1.090 0.053 -5.457 0.0 30.2 -31.1
F11 -3.211 -0.109 -5.085 -7.4 12.5 -41.4
C12 1.034 -0.298 1.455 -201.2 -177.0 14.0
C13 0.339 -1.341 2.146 292.3 68.8 41.0
C14 1.065 -2.196 2.998 -104.7 -15.0 -27.9
C15 2.435 -2.070 3.118 145.7 -24.9 8.3
C16 3.119 -1.090 2.381 -221.3 -36.1 25.4
C17 2.394 -0.222 1.557 90.2 -32.6 62.7
H18 -1.361 3.375 1.852 1.9 -1.9 -2.4
H19 0.007 3.333 0.624 19.7 3.8 -5.9
H20 -1.417 0.957 1.923 11.1 3.6 4.1
H21 1.004 1.213 0.013 -72.3 -17.5 19.6
H22 -1.359 1.861 -1.203 1.0 -67.3 -39.1
H23 -2.313 1.450 -3.494 38.9 -25.6 54.6
H24 -0.681 -1.446 2.007 -174.5 -24.5 -11.4
H25 0.564 -3.003 3.546 8.5 42.8 -29.5
H26 3.026 -2.787 3.739 -68.0 75.3 -49.2
H27 4.148 -0.984 2.480 156.1 10.8 3.7
H28 2.934 0.514 1.016 30.5 60.2 -45.7

C=CCNC(=S)NC(F)(F)F

Energy above the relaxed shape: 14.6 kJ/mol

atom x y z Fx Fy Fz
C1 2.094 0.673 -2.470 85.3 13.6 -34.2
C2 1.100 -0.047 -1.978 -15.5 -72.8 28.2
C3 -0.099 0.593 -1.344 -111.0 -67.8 -113.5
N4 -0.240 0.169 0.028 137.7 -7.2 53.4
C5 -1.372 0.309 0.712 -12.0 29.1 49.0
S6 -2.748 0.962 0.093 -34.7 -1.4 3.5
N7 -1.303 -0.056 2.067 145.9 -20.9 -111.0
C8 -0.457 -1.081 2.535 -1.6 49.9 -82.6
F9 -0.580 -2.233 1.857 18.0 13.5 18.8
F10 0.848 -0.715 2.428 -47.7 -34.1 24.6
F11 -0.755 -1.300 3.788 17.4 -27.9 63.8
H12 2.115 1.751 -2.434 -20.0 12.8 7.2
H13 2.968 0.219 -2.927 -19.7 -7.1 3.9
H14 1.164 -1.158 -2.032 -26.5 92.2 13.1
H15 -0.097 1.687 -1.488 13.2 -35.3 36.4
H16 -1.033 0.228 -1.850 75.2 38.7 26.0
H17 0.623 -0.032 0.548 -70.3 16.9 -49.7
H18 -2.167 -0.025 2.521 -133.6 8.0 63.1

Clc1ccc([C@@H]2O[C@@H]2c2ccc(Cl)cc2)cc1

Energy above the relaxed shape: 47.0 kJ/mol

atom x y z Fx Fy Fz
Cl1 3.935 -2.260 -1.792 12.6 -1.9 -12.4
C2 2.283 -2.031 -1.332 104.6 4.6 14.1
C3 1.462 -1.272 -2.129 57.6 29.9 -95.7
C4 0.168 -1.092 -1.771 -270.9 96.2 90.3
C5 -0.342 -1.628 -0.551 15.2 -9.6 -95.3
C6 -1.777 -1.436 -0.140 199.7 221.5 -17.1
O7 -2.528 -0.462 -0.845 -34.1 -9.8 -59.0
C8 -2.189 -0.133 0.476 106.9 -19.8 -3.3
C9 -1.268 1.004 0.719 16.6 31.1 -223.8
C10 -0.893 1.807 -0.397 155.2 75.2 252.6
C11 0.059 2.860 -0.154 -165.0 -106.5 -188.1
C12 0.531 3.113 1.101 4.0 -14.3 17.5
Cl13 1.616 4.414 1.360 24.4 24.7 9.1
C14 0.129 2.320 2.153 10.9 -14.3 203.8
C15 -0.761 1.270 1.978 32.8 84.5 -112.1
C16 0.523 -2.394 0.227 -7.3 31.7 20.0
C17 1.865 -2.547 -0.137 -7.7 -148.2 101.8
H18 1.856 -0.818 -3.028 -0.7 -8.6 -1.9
H19 -0.538 -0.437 -2.353 92.2 -86.2 45.0
H20 -2.284 -2.283 0.159 -109.9 -161.0 44.8
H21 -2.975 -0.164 1.167 -126.9 -24.1 80.6
H22 -1.264 1.629 -1.376 -25.0 -13.6 -44.7
H23 0.342 3.463 -1.009 13.6 6.1 23.7
H24 0.487 2.532 3.185 -16.8 -9.7 -95.0
H25 -1.084 0.679 2.781 -20.2 -61.7 108.8
H26 0.165 -2.828 1.155 6.0 -1.8 -6.4
H27 2.545 -3.201 0.464 -67.7 85.6 -56.7

NCc1ccnc(CCl)n1

Energy above the relaxed shape: 1084.3 kJ/mol

atom x y z Fx Fy Fz
N1 -0.439 0.704 -3.096 1737.1 1188.1 2955.5
C2 -0.748 -0.331 -1.931 391.6 -241.2 -129.2
C3 -0.123 -0.014 -0.667 -316.5 491.8 396.7
C4 -0.199 1.483 -0.205 502.6 -144.7 177.7
C5 0.458 1.713 1.095 -301.5 230.9 -253.8
N6 0.448 0.648 2.190 324.0 2194.2 520.5
C7 0.364 -0.277 1.619 -558.8 -2243.7 -657.6
C8 0.321 -1.474 2.749 208.8 400.5 32.8
Cl9 2.037 -1.928 2.667 20.0 -87.7 40.7
N10 -0.198 -0.834 0.348 292.6 58.6 27.8
H11 0.530 0.571 -3.263 78.0 13.2 -23.7
H12 -0.817 0.408 -3.625 -1910.8 -1434.8 -2754.0
H13 -0.110 -1.429 -1.877 -182.0 201.1 -182.7
H14 -1.749 -0.613 -1.699 -92.5 32.3 -64.0
H15 -0.022 2.287 -0.946 -60.2 -53.4 47.9
H16 0.629 2.879 1.142 -3.9 -250.0 125.5
H17 0.126 -0.979 3.792 25.1 -110.8 -206.2
H18 -0.326 -2.200 2.464 -153.7 -244.6 -53.8

OC/C=C/c1cccc(B(O)O)c1

Energy above the relaxed shape: 163.0 kJ/mol

atom x y z Fx Fy Fz
O1 2.312 1.183 4.225 0.2 0.7 0.0
C2 2.555 0.214 3.212 1.1 -0.9 -0.9
C3 1.934 0.602 1.910 1.3 0.5 1.5
C4 1.016 -0.149 1.293 -0.8 -1.2 -1.5
C5 0.336 0.152 0.027 -2.8 -0.2 -3.4
C6 0.640 1.274 -0.752 0.4 2.1 -2.2
C7 -0.046 1.521 -1.931 2.0 4.8 -0.8
C8 -1.047 0.650 -2.352 1.1 -4.3 4.4
C9 -1.373 -0.484 -1.605 -13.9 20.5 -32.8
B10 -2.492 -1.487 -2.043 193.9 -143.5 345.7
O11 -3.349 -1.550 -2.989 -134.3 667.3 -711.7
O12 -2.680 -2.610 -1.297 86.3 -82.5 172.7
C13 -0.663 -0.712 -0.421 -5.5 -8.7 3.5
H14 1.363 1.308 4.284 -0.2 -0.3 0.2
H15 3.639 0.161 3.124 -1.1 0.4 0.0
H16 2.193 -0.773 3.517 0.1 0.0 0.0
H17 2.252 1.553 1.499 -0.2 0.3 0.1
H18 0.724 -1.085 1.760 -0.4 -0.3 0.1
H19 1.418 1.957 -0.439 -0.4 -0.1 -0.4
H20 0.200 2.391 -2.524 0.2 -1.3 1.1
H21 -1.563 0.869 -3.280 -2.7 0.8 -4.1
H22 -3.129 -0.491 -3.605 -132.3 -463.8 227.3
H23 -3.391 -3.151 -1.645 9.4 9.6 2.6
H24 -0.904 -1.588 0.169 -1.3 -0.3 -1.4

COCC(=O)S(C)(=O)=O

Energy above the relaxed shape: 37.7 kJ/mol

atom x y z Fx Fy Fz
C1 2.374 -1.251 1.142 -35.2 43.8 -145.2
O2 1.710 -0.142 1.727 -15.4 -14.2 -8.2
C3 1.029 0.630 0.790 133.3 9.4 -46.6
C4 -0.221 0.032 0.273 -284.8 -409.5 112.6
O5 -0.737 -1.070 0.657 185.9 382.5 -137.2
S6 -1.120 0.994 -1.016 95.8 169.6 199.9
C7 -2.587 0.113 -1.208 -90.8 -44.5 61.1
O8 -0.304 0.876 -2.178 7.0 7.0 -69.4
O9 -1.377 2.305 -0.411 9.6 -163.4 -93.1
H10 3.112 -0.871 0.365 -77.2 -62.4 76.6
H11 1.639 -1.964 0.702 55.0 52.9 6.0
H12 2.873 -1.752 1.931 59.2 -34.0 62.2
H13 1.681 0.864 -0.095 -45.6 -5.8 50.9
H14 0.788 1.563 1.271 -21.3 47.0 6.5
H15 -2.378 -0.884 -1.566 20.6 -25.9 12.5
H16 -3.148 0.094 -0.250 37.7 6.0 -69.7
H17 -3.124 0.622 -1.987 -33.6 41.3 -18.8